Geometry and vibrations (computed, isolated molecules, Å, at the energy minimum)

CS[C@]1(N(C)CO/C(=N\O)NO)CC[C@H](CO)C[C@@H]1OC(F)(F)F, C12H22F3N3O5S:

Frequencies (harmonic, cm-1): 23, 32, 42, 43, 58, 59, 86, 89, 110, 116, 128, 150, 156, 171, 180, 188, 199, 210, 224, 226, 236, 243, 265, 281, 306, 314, 329, 335, 342, 348, 390, 402, 421, 429, 457, 463, 489, 498, 518, 545, 553, 571, 612, 620, 636, 662, 690, 748, 761, 804, 826, 859, 875, 891, 908, 934, 956, 959, 978, 988, 999, 1004, 1018, 1042, 1053, 1065, 1084, 1086, 1108, 1116, 1140, 1144, 1150, 1174, 1180, 1185, 1199, 1242, 1269, 1287, 1295, 1313, 1320, 1325, 1328, 1354, 1358, 1363, 1367, 1374, 1383, 1391, 1404, 1405, 1408, 1422, 1428, 1435, 1464, 1467, 1474, 1484, 1493, 1500, 1503, 1511, 1514, 1521, 1529, 1724, 2974, 3012, 3022, 3022, 3034, 3037, 3054, 3063, 3080, 3088, 3095, 3114, 3120, 3125, 3126, 3146, 3188, 3190, 3532, 3823, 3843, 3851
Zero-point energy: 231.4 kcal/mol
Entropy at 298.15 K (vibrations below 60 cm^-1 counted as 60): 718.9 J/(mol K)
Rotational constants (GHz): 0.278, 0.150, 0.121

46
CS[C@]1(N(C)CO/C(=N\O)NO)CC[C@H](CO)C[C@@H]1OC(F)(F)F
C -2.280 -0.646 1.654
S -0.983 -1.734 1.045
C 0.182 -0.516 0.302
N 0.914 0.251 1.317
C 1.214 -0.384 2.597
C 0.835 1.645 1.397
O -0.418 2.078 2.082
C -0.871 3.303 1.835
N -0.243 4.405 1.646
O 1.137 4.280 1.919
N -2.265 3.410 1.909
O -2.888 2.604 0.905
C -0.543 0.412 -0.685
C -1.222 -0.333 -1.826
C -0.211 -1.145 -2.627
C -0.898 -1.917 -3.741
O 0.002 -2.658 -4.548
C 0.565 -2.080 -1.706
C 1.187 -1.327 -0.545
O 1.873 -2.278 0.304
C 3.203 -2.295 0.205
F 3.629 -2.522 -1.045
F 3.666 -3.258 0.983
F 3.770 -1.143 0.589
H -2.898 -1.259 2.308
H -1.854 0.180 2.221
H -2.892 -0.265 0.838
H 1.486 -1.422 2.452
H 0.371 -0.343 3.291
H 2.059 0.141 3.041
H 0.839 2.134 0.430
H 1.654 2.016 2.001
H 1.444 5.176 1.770
H -2.517 4.369 1.700
H -3.422 1.999 1.424
H -1.255 1.038 -0.148
H 0.202 1.081 -1.125
H -1.717 0.394 -2.474
H -1.993 -1.000 -1.433
H 0.498 -0.443 -3.088
H -1.494 -1.231 -4.352
H -1.578 -2.651 -3.307
H 0.546 -2.038 -5.038
H -0.105 -2.846 -1.312
H 1.354 -2.588 -2.259
H 1.917 -0.598 -0.905

CS[C@]1(N(C)c2cccc([C@H](C)Cl)c2)CCC[C@H]1F, C15H21ClFNS:

Frequencies (harmonic, cm-1): 20, 26, 37, 70, 71, 111, 117, 140, 158, 160, 174, 190, 217, 256, 265, 266, 279, 290, 302, 310, 320, 346, 392, 400, 445, 455, 472, 519, 596, 618, 644, 671, 708, 719, 741, 750, 759, 782, 809, 873, 886, 899, 911, 914, 923, 970, 976, 983, 990, 992, 1015, 1028, 1062, 1074, 1085, 1101, 1106, 1117, 1127, 1155, 1172, 1189, 1204, 1223, 1230, 1247, 1269, 1272, 1292, 1313, 1330, 1341, 1343, 1347, 1358, 1365, 1371, 1382, 1414, 1454, 1469, 1476, 1480, 1490, 1494, 1495, 1500, 1503, 1511, 1528, 1536, 1632, 1652, 3003, 3040, 3043, 3066, 3073, 3080, 3089, 3098, 3102, 3113, 3124, 3125, 3130, 3132, 3135, 3141, 3147, 3182, 3183, 3197, 3211
Zero-point energy: 210.3 kcal/mol
Entropy at 298.15 K (vibrations below 60 cm^-1 counted as 60): 602.7 J/(mol K)
Rotational constants (GHz): 0.542, 0.178, 0.168

40
CS[C@]1(N(C)c2cccc([C@H](C)Cl)c2)CCC[C@H]1F
C 0.012 1.665 -2.863
S 0.311 2.897 -1.590
C 0.315 1.794 -0.104
N 1.317 0.760 -0.258
C 2.688 1.220 -0.118
C 1.060 -0.566 0.161
C 1.791 -1.160 1.188
C 1.569 -2.493 1.529
C 0.607 -3.243 0.870
C -0.131 -2.660 -0.161
C -1.196 -3.435 -0.885
C -2.332 -3.873 0.019
Cl -0.481 -4.896 -1.671
C 0.113 -1.342 -0.520
C -1.108 1.320 0.215
C -1.835 2.573 0.723
C -0.732 3.499 1.283
C 0.574 2.757 1.071
F 0.840 1.968 2.193
H 0.719 0.846 -2.746
H -1.010 1.293 -2.832
H 0.180 2.158 -3.818
H 2.960 1.479 0.910
H 2.821 2.099 -0.747
H 3.358 0.439 -0.469
H 2.527 -0.584 1.728
H 2.150 -2.941 2.323
H 0.448 -4.280 1.131
H -1.577 -2.839 -1.711
H -1.958 -4.507 0.820
H -2.797 -2.993 0.463
H -3.079 -4.427 -0.545
H -0.421 -0.908 -1.355
H -1.605 0.867 -0.639
H -1.050 0.570 1.004
H -2.357 3.066 -0.094
H -2.571 2.312 1.479
H -0.707 4.448 0.750
H -0.849 3.714 2.343
H 1.439 3.402 0.924